# Bond strengths, calculated (gas phase, 298.15 K, ±1.8 kJ/mol)

## OCC=NCS

bond,radicals formed,bond dissociation enthalpy (kJ/mol)
C-S,[CH2]N=CCO + [SH] (sulfanyl radical),264
C-N,[N]=CCO + [CH2]S,299
C-H,O[CH]C=NCS + [H] (hydrogen atom),328
C-H,OCC=N[CH]S + [H] (hydrogen atom),348
C-O,[OH] (hydroxyl radical) + [CH2]C=NCS,352
S-H,OCC=NC[S] + [H] (hydrogen atom),366
C-C,[CH2]O + [CH]=NCS,375
C-H,OC[C]=NCS + [H] (hydrogen atom),416
O-H,[O]CC=NCS + [H] (hydrogen atom),453

## O=[N+]([O-])C1CN=NN1

bond,radicals formed,bond dissociation enthalpy (kJ/mol)
C-N,O=[N+][O-] + [CH]1CN=NN1,225
C-H,O=[N+]([O-])C1[CH]N=NN1 + [H] (hydrogen atom),361
C-H,O=[N+]([O-])[C]1CN=NN1 + [H] (hydrogen atom),371
N-H,O=[N+]([O-])C1CN=N[N]1 + [H] (hydrogen atom),421

## C=CCC=C

bond,radicals formed,bond dissociation enthalpy (kJ/mol)
C-H,C=C[CH]C=C + [H] (hydrogen atom),315
C-C,[CH]=C (vinyl radical) + [CH2]C=C (allyl radical),358
C-H,C=[C]CC=C + [H] (hydrogen atom),452
C-H,[CH]=CCC=C + [H] (hydrogen atom),465